## Tautomers, computed (gas phase, 298.15 K, ±1.5 kJ/mol)

{"tautomer_a": "C#CCc1ccn[nH]1", "tautomer_b": "C#CCc1cc[nH]n1", "delta_h_a_to_b_kj_per_mol": -0.7, "delta_g_a_to_b_kj_per_mol": -0.9}
{"tautomer_a": "C#Cc1cc(F)[nH]n1", "tautomer_b": "C#Cc1cc(F)n[nH]1", "delta_h_a_to_b_kj_per_mol": -17.8, "delta_g_a_to_b_kj_per_mol": -17.7}
{"tautomer_a": "C#Cc1cc(F)n[nH]1", "tautomer_b": "C#Cc1cc(F)[nH]n1", "delta_h_a_to_b_kj_per_mol": 17.8, "delta_g_a_to_b_kj_per_mol": 17.7}
{"tautomer_a": "C=C(C)c1cc[nH]n1", "tautomer_b": "C=C(C)c1ccn[nH]1", "delta_h_a_to_b_kj_per_mol": 4.3, "delta_g_a_to_b_kj_per_mol": 4.5}
{"tautomer_a": "C=C(C)c1cc[nH]n1", "tautomer_b": "CC(C)=C1C=CN=N1", "delta_h_a_to_b_kj_per_mol": 79.1, "delta_g_a_to_b_kj_per_mol": 77.5}